Conformers, calculated (gas phase, atoms numbered as in the SMILES, hydrogens last, ±0.1 kcal/mol):

O=C(/C=C\C(O)O)c1ccc(Cl)cc1:

conformer: shape | relative energy (kcal/mol)
1: O1-C2-C3-C4 25°; C3-C4-C5-O6 164°; C4-C5-O6-H18 170°; C4-C5-O7-H19 73°; O1-C2-C8-C9 14°; hydrogen bond O7-H···O1 2.03 Å | 0.00
2: O1-C2-C3-C4 -40°; C3-C4-C5-O6 -56°; C4-C5-O6-H18 174°; C4-C5-O7-H19 -55°; O1-C2-C8-C9 167°; hydrogen bond O7-H···O1 1.85 Å | 0.26
3: O1-C2-C3-C4 28°; C3-C4-C5-O6 -115°; C4-C5-O6-H18 -178°; C4-C5-O7-H19 -48°; O1-C2-C8-C9 -164°; hydrogen bond O7-H···O1 1.78 Å | 1.50

O=C(/C=C/C(O)O)c1ccccc1:

1: O1-C2-C3-C4 -10°; C3-C4-C5-O6 -1°; C4-C5-O6-H17 -180°; C4-C5-O7-H18 54°; O1-C2-C8-C9 166° | 0.00
2: O1-C2-C3-C4 8°; C3-C4-C5-O6 140°; C4-C5-O6-H17 176°; C4-C5-O7-H18 60°; O1-C2-C8-C9 -165° | 0.56
3: O1-C2-C3-C4 151°; C3-C4-C5-O6 -139°; C4-C5-O6-H17 -177°; C4-C5-O7-H18 -58°; O1-C2-C8-C9 -28° | 1.09
4: O1-C2-C3-C4 -13°; C3-C4-C5-O6 -111°; C4-C5-O6-H17 -56°; C4-C5-O7-H18 179°; O1-C2-C8-C9 164° | 1.30
5: O1-C2-C3-C4 -151°; C3-C4-C5-O6 128°; C4-C5-O6-H17 -59°; C4-C5-O7-H18 -177°; O1-C2-C8-C9 29° | 1.32

O=C(/C=C\C(O)O)c1ccccc1:

1: O1-C2-C3-C4 -24°; C3-C4-C5-O6 -165°; C4-C5-O6-H17 -171°; C4-C5-O7-H18 -73°; O1-C2-C8-C9 164°; hydrogen bond O7-H···O1 2.01 Å | 0.00
2: O1-C2-C3-C4 39°; C3-C4-C5-O6 -67°; C4-C5-O6-H17 55°; C4-C5-O7-H18 -173°; O1-C2-C8-C9 12°; hydrogen bond O6-H···O1 1.84 Å | 0.36
3: O1-C2-C3-C4 14°; C3-C4-C5-O6 56°; C4-C5-O6-H17 -68°; C4-C5-O7-H18 63°; O1-C2-C8-C9 16°; hydrogen bond O6-H···O1 2.05 Å; hydrogen bond O7-H···O1 2.06 Å | 0.94
4: O1-C2-C3-C4 20°; C3-C4-C5-O6 -108°; C4-C5-O6-H17 -178°; C4-C5-O7-H18 -48°; O1-C2-C8-C9 -162°; hydrogen bond O7-H···O1 1.75 Å | 1.54

O=C(/C=C\[C@H](O)OC(F)(F)F)[C@H]1CO1:

1: O1-C2-C3-C4 -31°; C3-C4-C5-O6 62°; C4-C5-O6-H18 -53°; C4-C5-O7-C8 -146°; C5-O7-C8-F9 66°; hydrogen bond O6-H···O1 1.80 Å | 0.00
2: O1-C2-C3-C4 10°; C3-C4-C5-O6 -75°; C4-C5-O6-H18 81°; C4-C5-O7-C8 -150°; C5-O7-C8-F9 -178°; hydrogen bond O6-H···O1 2.06 Å | 1.05
3: O1-C2-C3-C4 1°; C3-C4-C5-O6 -99°; C4-C5-O6-H18 168°; C4-C5-O7-C8 -151°; C5-O7-C8-F9 67° | 1.33
4: O1-C2-C3-C4 -7°; C3-C4-C5-O6 -137°; C4-C5-O6-H18 172°; C4-C5-O7-C8 -154°; C5-O7-C8-F9 -172° | 1.45
5: O1-C2-C3-C4 122°; C3-C4-C5-O6 102°; C4-C5-O6-H18 -57°; C4-C5-O7-C8 -150°; C5-O7-C8-F9 63°; hydrogen bond O6-H···O14 1.93 Å | 1.67